One bond to hydrogen stretched or pressed, calculated positions (Å) and forces (eV/Å, ±0.009). Atoms in the order of the SMILES, hydrogens last

molecule,bond,relaxed length (Å),length (Å),"force on H, away from its neighbour (eV/Å)",energy above the relaxed shape (eV)
O=C(/C=C\[N+](=O)[O-])OCc1ccccc1,C9–H18,1.08,1.00,3.81,0.15
CS[C@@H](O)/C=C\C(C)=O,C1–H10,1.09,1.31,-3.92,0.53

# O=C(/C=C\[N+](=O)[O-])OCc1ccccc1

24
positions, forces
O -1.06 1.71 -1.61 -0.05 -0.01 -0.02
C 0.12 1.66 -1.39 0.06 -0.01 0.00
C 0.93 2.86 -1.04 0.00 0.00 -0.01
C 1.38 3.18 0.16 0.01 0.01 -0.02
N 1.17 2.33 1.32 0.04 0.03 0.04
O 1.80 2.64 2.33 -0.03 -0.01 -0.04
O 0.39 1.40 1.22 -0.02 -0.03 0.00
O 0.89 0.58 -1.54 0.07 0.08 0.04
C 0.19 -0.65 -1.84 2.67 -0.78 2.32
C -0.31 -1.30 -0.59 0.04 -0.03 0.04
C -1.64 -1.13 -0.19 0.03 0.02 -0.06
C -2.09 -1.71 0.99 -0.03 -0.01 0.03
C -1.22 -2.45 1.78 0.02 0.00 -0.01
C 0.10 -2.62 1.39 -0.02 -0.01 0.02
C 0.55 -2.05 0.21 0.01 0.00 -0.02
H 1.12 3.55 -1.86 0.00 -0.01 0.02
H 1.95 4.07 0.40 0.00 0.01 0.00
H -0.55 -0.45 -2.48 -2.83 0.78 -2.43
H 0.95 -1.27 -2.32 0.03 -0.02 0.04
H -2.30 -0.53 -0.80 0.00 0.00 0.01
H -3.12 -1.57 1.30 0.01 0.00 0.00
H -1.57 -2.89 2.70 0.00 0.00 0.01
H 0.78 -3.20 2.00 0.00 0.00 0.00
H 1.58 -2.18 -0.10 -0.01 0.00 0.01

# CS[C@@H](O)/C=C\C(C)=O

19
positions, forces
C -1.01 3.18 1.20 -2.39 -0.44 2.42
S 0.09 1.75 1.28 -0.15 0.10 0.03
C -1.09 0.50 0.67 0.01 -0.03 -0.01
O -1.53 0.72 -0.63 0.00 0.00 0.02
C -0.44 -0.83 0.96 -0.01 0.02 -0.03
C 0.39 -1.57 0.21 0.00 -0.02 0.03
C 0.93 -1.28 -1.14 0.02 -0.03 -0.01
C 1.91 -2.30 -1.66 0.01 0.02 0.00
O 0.63 -0.31 -1.81 0.00 0.01 0.00
H -1.96 3.08 2.09 2.81 0.37 -2.71
H -1.43 3.25 0.21 -0.18 -0.04 0.11
H -0.41 4.06 1.41 -0.11 0.01 0.16
H -1.98 0.58 1.30 0.01 0.03 0.01
H -0.77 0.53 -1.22 0.00 0.00 -0.01
H -0.67 -1.21 1.95 0.00 -0.01 0.01
H 0.74 -2.49 0.65 0.00 0.01 -0.01
H 2.27 -2.00 -2.64 0.00 0.00 0.00
H 2.74 -2.40 -0.96 0.00 0.00 0.00
H 1.42 -3.27 -1.73 -0.01 -0.01 0.00